Imine formation with methylamine with CN by substituent (computed, gas phase, 298.15 K, ±2 kJ/mol)

substituent	molecule	product	reaction enthalpy (kJ/mol)
hydroxy	O=C(CO)CB(O)O	CN=C(CO)CB(O)O + O	6
H	CC(=O)CB(O)O	CN=C(C)CB(O)O + O	-6
methyl	CCC(=O)CB(O)O	CCC(CB(O)O)=NC + O	17
chloro	O=C(CCl)CB(O)O	CN=C(CCl)CB(O)O + O	-3
chloromethyl	O=C(CCCl)CB(O)O	CN=C(CCCl)CB(O)O + O	-3